A relaxed molecule, calculated positions (Å). Atoms in the order of the SMILES, hydrogens last

C=CO[C@H](/C=C/Cc1ccccc1)CF

Double bonds: C1=C2, C5=C6
Aromatic bonds: C8:C9, C8:C13, C9:C10, C10:C11, C11:C12, C12:C13

Angles: C1–C2–O3 128°, C2–O3–C4 117°, O3–C4–C5 114°, O3–C4–C14 106°, C5–C4–C14 109°, C4–C5–C6 124°, C5–C6–C7 125°, C6–C7–C8 114°, C7–C8–C9 120°, C7–C8–C13 121°, C9–C8–C13 119°, C8–C9–C10 121°, C9–C10–C11 120°, C10–C11–C12 120°, C11–C12–C13 120°, C8–C13–C12 121°, C4–C14–F15 110°

C4 [C@H]: H19, C5, C14 anticlockwise seen from O3
C5=C6 E: C4 and C7 on opposite sides

Positions:
C1 -2.245 -2.561 -1.345
C2 -2.018 -1.940 -2.501
O3 -0.932 -1.211 -2.861
C4 0.175 -1.218 -1.976
C5 0.027 -0.270 -0.819
C6 -0.915 0.667 -0.737
C7 -1.076 1.633 0.405
C8 -0.064 1.461 1.502
C9 -0.300 0.568 2.547
C10 0.656 0.362 3.536
C11 1.864 1.049 3.490
C12 2.108 1.943 2.455
C13 1.149 2.145 1.468
C14 1.379 -0.824 -2.800
F15 1.704 -1.829 -3.691
H16 -3.162 -3.120 -1.237
H17 -1.567 -2.525 -0.507
H18 -2.730 -1.968 -3.314
H19 0.330 -2.238 -1.608
H20 0.764 -0.377 -0.030
H21 -1.645 0.742 -1.535
H22 -1.022 2.651 0.008
H23 -2.085 1.524 0.812
H24 -1.238 0.029 2.582
H25 0.456 -0.333 4.340
H26 2.608 0.891 4.258
H27 3.044 2.485 2.416
H28 1.343 2.840 0.660
H29 2.237 -0.653 -2.153
H30 1.153 0.079 -3.367